Calculated positions (Å), a relaxed molecule. Atoms in the order of the SMILES, hydrogens last

C1: at (4.189, 2.340, 0.684)
C2: at (3.020, 2.411, 0.399)
C3: at (1.596, 2.463, 0.072)
C4: at (0.875, 1.206, 0.547)
C5: at (-0.602, 1.276, 0.205)
O6: at (-1.067, 2.225, -0.410)
N7: at (-1.403, 0.259, 0.638)
C8: at (-2.797, 0.308, 0.240)
C9: at (-0.902, -1.006, 1.131)
C10: at (-0.811, -2.072, 0.057)
O11: at (0.141, -1.663, -0.893)
C12: at (0.203, -2.549, -1.989)
H13: at (5.221, 2.293, 0.927)
H14: at (1.143, 3.344, 0.525)
H15: at (1.467, 2.572, -1.003)
H16: at (0.999, 1.094, 1.625)
H17: at (1.310, 0.323, 0.081)
H18: at (-3.166, 1.322, 0.347)
H19: at (-2.936, 0.009, -0.801)
H20: at (-3.367, -0.361, 0.882)
H21: at (0.079, -0.865, 1.576)
H22: at (-1.571, -1.361, 1.918)
H23: at (-1.787, -2.216, -0.424)
H24: at (-0.519, -3.027, 0.513)
H25: at (0.485, -3.556, -1.668)
H26: at (0.955, -2.167, -2.673)
H27: at (-0.759, -2.601, -2.505)

Bonds of each atom but hydrogen, with their lengths:
C1: C2 1.205, H13 1.061
C2: C1 1.205, C3 1.462
C3: C2 1.462, C4 1.525, H14 1.089, H15 1.088
C4: C3 1.525, C5 1.518, H16 1.091, H17 1.089
C5: C4 1.518, O6 1.223, N7 1.365
O6: C5 1.223
N7: C5 1.365, C8 1.451, C9 1.447
C8: N7 1.451, H18 1.084, H19 1.092, H20 1.088
C9: N7 1.447, C10 1.516, H21 1.086, H22 1.092
C10: C9 1.516, O11 1.406, H23 1.098, H24 1.098
O11: C10 1.406, C12 1.411
C12: O11 1.411, H25 1.094, H26 1.086, H27 1.093

Double bond: C5=O6
Triple bond: C1#C2

SMILES: C#CCCC(=O)N(C)CCOC